**Bonds broken and formed, calculated (isolated molecules, 298.15 K, bond dissociation enthalpies in kcal/mol, ±0.5 kcal/mol)**

CC(N)C(=O)NCN(C)C + hydrogen, [H][H] → CN(C)CN + CC(N)C=O; broken N-C in CC(N)C(=O)NCN(C)C 98.7, H-H in hydrogen, [H][H] 104.1; formed N-H in CN(C)CN 100.5, C-H in CC(N)C=O 88.7; ΔH 202.8 - 189.2 = 13.6 kcal/mol